# Isomers (calculated, gas phase, 298.15 K)

## C15H11NS (±3 kJ/mol)

isomer,enthalpy above the lowest of these (kJ/mol)
N#Cc1ccc(-c2cccc(/C=C/S)c2)cc1,0
N#Cc1ccc(/C=C/c2cccc(S)c2)cc1,0

## C3H7NO (±0.6 kJ/mol)

isomer,enthalpy above the lowest of these (kJ/mol)
C/N=C\OC,18
C/N=C/OC,0

## C7H12O3S (±0.9 kJ/mol)

isomer,enthalpy above the lowest of these (kJ/mol)
CC(=O)C[C@H](O)/C=C/[S@](C)=O,0
CC(=O)C[C@H](O)/C=C\[S@@](C)=O,11
CC(=O)C[C@H](O)/C=C/[S@@](C)=O,5
CC(=O)C[C@H](O)/C=C\[S@](C)=O,11

## C18H33NO2 (±1.3 kJ/mol)

isomer,enthalpy above the lowest of these (kJ/mol)
CC[C@H]1[C@H](CCO)CCC[C@@H]2CCC[C@H](NC(C)=O)C[C@H]21,6
CC[C@H]1[C@H](CCO)CCC[C@H]2CCC[C@@H](NC(C)=O)C[C@@H]21,14
CC[C@H]1[C@H](CCO)CCC[C@@H]2CCC[C@@H](NC(C)=O)C[C@H]21,0
CC[C@H]1[C@H](CCO)CCC[C@H]2CCC[C@@H](NC(C)=O)C[C@H]21,9

## C8H15P (±1.7 kJ/mol)

isomer,enthalpy above the lowest of these (kJ/mol)
CP(C)[C@@H]1[C@H]2CCC[C@H]21,31
C=CC/C=C/CP(C)C,78
C=CCC/C=C/P(C)C,81
C[C@H]1CCC=C1P(C)C,0
C1CC(C[P@H]C2CC2)C1,154
CP(C)/C=C/C1CCC1,95
C=CC[C@H]1C[C@@H]1P(C)C,101

## C5H7NO2S (±0.8 kJ/mol)

isomer,enthalpy above the lowest of these (kJ/mol)
O=C(O)C/C=C/C=N/S,0
O=C(O)C/C=C\C=N\S,8
O=C(O)C/C=C\C=N/S,12
O=C(O)C/C=C/C=N\S,5